Computed proton affinities (gas phase, 298.15 K, ±0.5 kcal/mol)

FC(F)(F)C1CCCC(c2ccccc2)N1

| ion formed | atom | proton affinity (kcal/mol) |
| --- | --- | --- |
| FC(F)(F)C1CCCC(c2ccccc2)[NH2+]1 | N | 221.9 |

FC(F)(F)C1CCCCN1

| ion formed | atom | proton affinity (kcal/mol) |
| --- | --- | --- |
| FC(F)(F)C1CCCC[NH2+]1 | N | 218.0 |

FC1CCCC(C(F)(F)F)N1

| ion formed | atom | proton affinity (kcal/mol) |
| --- | --- | --- |
| FC1CCCC(C(F)(F)F)[NH2+]1 | N | 206.1 |

FC1CCCC(C2CC2)N1

| ion formed | atom | proton affinity (kcal/mol) |
| --- | --- | --- |
| FC1CCCC(C2CC2)[NH2+]1 | N | 220.2 |

FC1CCCC(F)N1

| ion formed | atom | proton affinity (kcal/mol) |
| --- | --- | --- |
| FC1CCCC(F)[NH2+]1 | N | 205.6 |